Computed bond dissociation enthalpies of CN(C)CC(N)CC#N (gas phase, 298.15 K, machine-learned potential, ±0.5 kcal/mol):

bond,radicals formed,bond dissociation enthalpy (kcal/mol)
C-C,[CH2]C(N)CN(C)C + [C]#N,121.8
N-H,CN(C)CC([NH])CC#N + [H],101.4
C-H,CN(C)CC(N)[CH]C#N + [H],93.2
C-H,CN(C)[CH]C(N)CC#N + [H],92.9
C-H,[CH2]N(C)CC(N)CC#N + [H],92.6
C-H,CN(C)C[C](N)CC#N + [H],90.6
C-N,CN(C)C[CH]CC#N + [NH2],87.7
C-N,C[N]C + [CH2]C(N)CC#N,80.6
C-N,[CH3] + C[N]CC(N)CC#N,77.3
C-C,CN(C)C[CH]N + [CH2]C#N,75.7
C-C,[CH2]N(C)C + N#CC[CH]N,75.6